Bond lengths and angles, calculated (isolated molecules, atoms numbered as in the SMILES, hydrogens last)

CC(C)(C)CC(O)(O)Cc1ccccc1

| bond | length (Å) |
| --- | --- |
| C1-C2 | 1.531 |
| C2-C3 | 1.530 |
| C2-C4 | 1.527 |
| C2-C5 | 1.543 |
| C5-C6 | 1.533 |
| C6-O7 | 1.418 |
| C6-O8 | 1.404 |
| C6-C9 | 1.536 |
| C9-C10 | 1.504 |
| C10:C11 | 1.397 |
| C11:C12 | 1.389 |
| C12:C13 | 1.392 |
| C13:C14 | 1.389 |
| C14:C15 | 1.392 |
| C15:C10 | 1.396 |

| angle | value (degrees) |
| --- | --- |
| C1-C2-C3 | 108.1 |
| C1-C2-C4 | 108.5 |
| C1-C2-C5 | 106.3 |
| C3-C2-C4 | 109.2 |
| C3-C2-C5 | 111.1 |
| C4-C2-C5 | 113.5 |
| C2-C5-C6 | 121.5 |
| C5-C6-O7 | 109.1 |
| C5-C6-O8 | 108.7 |
| C5-C6-C9 | 113.0 |
| O7-C6-O8 | 109.7 |
| O7-C6-C9 | 104.3 |
| O8-C6-C9 | 112.0 |
| C6-C9-C10 | 112.7 |

CC(C)(C)CC(O)(O)S(C)(=O)=O

| bond | length (Å) |
| --- | --- |
| C1-C2 | 1.529 |
| C2-C3 | 1.527 |
| C2-C4 | 1.530 |
| C2-C5 | 1.542 |
| C5-C6 | 1.514 |
| C6-O7 | 1.387 |
| C6-O8 | 1.395 |
| C6-S9 | 1.849 |
| S9-C10 | 1.766 |
| S9=O11 | 1.447 |
| S9=O12 | 1.432 |

| angle | value (degrees) |
| --- | --- |
| C1-C2-C3 | 109.7 |
| C1-C2-C4 | 108.3 |
| C1-C2-C5 | 111.3 |
| C3-C2-C4 | 108.9 |
| C3-C2-C5 | 112.4 |
| C4-C2-C5 | 106.0 |
| C2-C5-C6 | 118.7 |
| C5-C6-O7 | 110.8 |
| C5-C6-O8 | 111.7 |
| C5-C6-S9 | 110.7 |
| O7-C6-O8 | 113.1 |
| O7-C6-S9 | 104.0 |
| O8-C6-S9 | 106.2 |
| C6-S9-C10 | 106.0 |

CC(C)(C)CC(O)(O)c1ccc([N+](=O)[O-])cc1

| bond | length (Å) |
| --- | --- |
| C1-C2 | 1.528 |
| C2-C3 | 1.532 |
| C2-C4 | 1.530 |
| C2-C5 | 1.539 |
| C5-C6 | 1.532 |
| C6-O7 | 1.405 |
| C6-O8 | 1.416 |
| C6-C9 | 1.516 |
| C9:C10 | 1.396 |
| C10:C11 | 1.386 |
| C11:C12 | 1.387 |
| C12-N13 | 1.468 |
| N13=O14 | 1.222 |
| N13-O15 | 1.222 |
| C12:C16 | 1.385 |
| C16:C17 | 1.390 |
| C17:C9 | 1.393 |

| angle | value (degrees) |
| --- | --- |
| C1-C2-C3 | 108.4 |
| C1-C2-C4 | 109.4 |
| C1-C2-C5 | 112.8 |
| C3-C2-C4 | 107.7 |
| C3-C2-C5 | 105.7 |
| C4-C2-C5 | 112.5 |
| C2-C5-C6 | 121.7 |
| C5-C6-O7 | 112.7 |
| C5-C6-O8 | 103.4 |
| C5-C6-C9 | 114.2 |
| O7-C6-O8 | 109.6 |
| O7-C6-C9 | 106.9 |
| O8-C6-C9 | 109.9 |
| C6-C9-C10 | 118.5 |

CC(C)C(O)(O)CC(F)(F)F

| bond | length (Å) |
| --- | --- |
| C1-C2 | 1.523 |
| C2-C3 | 1.524 |
| C2-C4 | 1.535 |
| C4-O5 | 1.408 |
| C4-O6 | 1.406 |
| C4-C7 | 1.529 |
| C7-C8 | 1.509 |
| C8-F9 | 1.349 |
| C8-F10 | 1.329 |
| C8-F11 | 1.341 |

| angle | value (degrees) |
| --- | --- |
| C1-C2-C3 | 110.9 |
| C1-C2-C4 | 112.7 |
| C3-C2-C4 | 112.7 |
| C2-C4-O5 | 111.1 |
| C2-C4-O6 | 105.3 |
| C2-C4-C7 | 112.2 |
| O5-C4-O6 | 110.1 |
| O5-C4-C7 | 106.3 |
| O6-C4-C7 | 111.8 |
| C4-C7-C8 | 116.0 |
| C7-C8-F9 | 112.6 |
| C7-C8-F10 | 113.5 |
| C7-C8-F11 | 109.9 |
| F9-C8-F10 | 107.1 |

CC(C)C(O)(O)CC=O

| bond | length (Å) |
| --- | --- |
| C1-C2 | 1.524 |
| C2-C3 | 1.525 |
| C2-C4 | 1.535 |
| C4-O5 | 1.417 |
| C4-O6 | 1.401 |
| C4-C7 | 1.525 |
| C7-C8 | 1.505 |
| C8=O9 | 1.210 |

| angle | value (degrees) |
| --- | --- |
| C1-C2-C3 | 110.2 |
| C1-C2-C4 | 112.4 |
| C3-C2-C4 | 110.7 |
| C2-C4-O5 | 111.7 |
| C2-C4-O6 | 106.3 |
| C2-C4-C7 | 112.4 |
| O5-C4-O6 | 110.6 |
| O5-C4-C7 | 104.5 |
| O6-C4-C7 | 111.4 |
| C4-C7-C8 | 114.6 |
| C7-C8-O9 | 125.2 |

CC(C)C(O)(O)CCC#N

| bond | length (Å) |
| --- | --- |
| C1-C2 | 1.525 |
| C2-C3 | 1.525 |
| C2-C4 | 1.535 |
| C4-O5 | 1.414 |
| C4-O6 | 1.405 |
| C4-C7 | 1.532 |
| C7-C8 | 1.531 |
| C8-C9 | 1.462 |
| C9#N10 | 1.157 |

| angle | value (degrees) |
| --- | --- |
| C1-C2-C3 | 109.9 |
| C1-C2-C4 | 111.4 |
| C3-C2-C4 | 112.1 |
| C2-C4-O5 | 111.0 |
| C2-C4-O6 | 106.4 |
| C2-C4-C7 | 111.5 |
| O5-C4-O6 | 110.3 |
| O5-C4-C7 | 105.2 |
| O6-C4-C7 | 112.5 |
| C4-C7-C8 | 114.3 |
| C7-C8-C9 | 112.3 |
| C8-C9-N10 | 176.8 |